Geometry (computed, isolated molecules, Å, at the energy minimum)

25
C8H14FNO
H 2.60 0.87 -1.15
C -1.96 -0.72 0.46
H -1.19 -1.71 -1.25
H -0.13 0.60 -2.10
H 0.03 -0.16 3.06
H -0.93 1.85 -0.03
C 0.54 0.95 1.29
H 0.73 2.05 -0.53
H -2.45 0.22 0.71
H 1.46 0.38 1.20
C 2.40 -0.09 -1.62
C -0.46 0.15 2.14
C 0.03 1.33 -0.11
H 2.27 0.09 -2.69
H 3.24 -0.76 -1.46
H -2.17 -0.29 -1.61
C -0.12 0.15 -1.10
C 1.14 -0.70 -1.05
H -0.31 -1.65 1.17
C -1.39 -0.68 -0.95
F -2.97 -1.68 0.45
H -1.28 0.80 2.43
O 1.15 -1.82 -0.57
H 0.80 1.86 1.83
N -1.03 -1.02 1.50
SMILES: CC(=O)[C@@H]1CCCN[C@H](F)C1